Calculated bond dissociation enthalpies (isolated molecules, 298.15 K, ±2 kJ/mol)

NCC=CCCl:

| bond | radicals formed | bond dissociation enthalpy (kJ/mol) |
| --- | --- | --- |
| C-Cl | [CH2]C=CCN + chlorine atom, [Cl] | 292.1 |
| C-N | amino radical, [NH2] + [CH2]C=CCCl | 295.8 |
| C-H | N[CH]C=CCCl + hydrogen atom, [H] | 319.8 |
| C-H | NCC=C[CH]Cl + hydrogen atom, [H] | 352.2 |
| C-C | [CH2]N + [CH]=CCCl | 395.2 |
| C-C | [CH]=CCN + [CH2]Cl | 416.9 |
| N-H | [NH]CC=CCCl + hydrogen atom, [H] | 419.9 |
| C-H | NC[C]=CCCl + hydrogen atom, [H] | 454.0 |
| C-H | NCC=[C]CCl + hydrogen atom, [H] | 455.0 |

O=[N+]([O-])c1ccc(C=CCCl)cc1:

| bond | radicals formed | bond dissociation enthalpy (kJ/mol) |
| --- | --- | --- |
| C-Cl | [CH2]C=Cc1ccc([N+](=O)[O-])cc1 + chlorine atom, [Cl] | 268.4 |
| C-N | O=[N+][O-] + ClCC=Cc1cc[c]cc1 | 308.6 |
| C-H | O=[N+]([O-])c1ccc(C=C[CH]Cl)cc1 + hydrogen atom, [H] | 332.0 |
| C-C | [CH]=Cc1ccc([N+](=O)[O-])cc1 + [CH2]Cl | 414.7 |
| C-H | O=[N+]([O-])c1ccc([C]=CCCl)cc1 + hydrogen atom, [H] | 432.2 |
| C-H | O=[N+]([O-])c1ccc(C=[C]CCl)cc1 + hydrogen atom, [H] | 452.4 |
| C-H | O=[N+]([O-])c1c[c]c(C=CCCl)cc1 + hydrogen atom, [H] | 472.1 |
| C-H | O=[N+]([O-])c1[c]cc(C=CCCl)cc1 + hydrogen atom, [H] | 483.5 |
| C-C | O=[N+]([O-])c1cc[c]cc1 + [CH]=CCCl | 492.3 |